Proton affinities, calculated (isolated molecules, 298.15 K, ±0.5 kcal/mol):

**Sc1nnco1**

ion formed	atom	proton affinity (kcal/mol)
Sc1[nH+]nco1	N	205.7
Sc1n[nH+]co1	N	203.6
[SH2+]c1nnco1	S	162.6

**COCOS(=O)(=O)O**

ion formed	atom	proton affinity (kcal/mol)
C[OH+]COS(=O)(=O)O	O	185.2
COCOS(=O)(=O)[OH2+]	O	168.5
COC[OH+]S(=O)(=O)O	O	164.9

**CNS(=O)(=O)CC=O**

ion formed	atom	proton affinity (kcal/mol)
CNS(=O)(=[OH+])CC=O	O	193.5
CNS(=O)(=O)CC=[OH+]	O	192.0

**C=Cc1c(N)cnn1C**

ion formed	atom	proton affinity (kcal/mol)
C=Cc1c(N)c[nH+]n1C	N	224.4
C=Cc1c([NH3+])cnn1C	N	213.2

**CSc1ccc(CO)s1**

ion formed	atom	proton affinity (kcal/mol)
C[SH+]c1ccc(CO)s1	S	201.1

**C#CC(N)CF**

ion formed	atom	proton affinity (kcal/mol)
C#CC([NH3+])CF	N	212.4

**CCCC#CCC=O**

ion formed	atom	proton affinity (kcal/mol)
CCCC#CCC=[OH+]	O	194.6

**CC(C)(N)CO**

ion formed	atom	proton affinity (kcal/mol)
CC(C)([NH3+])CO	N	224.8

**NCC1CC1B(O)O**

ion formed	atom	proton affinity (kcal/mol)
[NH3+]CC1CC1B(O)O	N	221.7
NCC1CC1B(O)[OH2+]	O	185.0

**COC(C=O)CC(F)F**

ion formed	atom	proton affinity (kcal/mol)
COC(C=[OH+])CC(F)F	O	192.8
C[OH+]C(C=O)CC(F)F	O	192.6

**Cc1ccncc1C#N**

ion formed	atom	proton affinity (kcal/mol)
Cc1cc[nH+]cc1C#N	N	213.8
Cc1ccncc1C#[NH+]	N	190.6

**CC(C=O)N=[N+]=[N-]**

ion formed	atom	proton affinity (kcal/mol)
CC(C=[OH+])N=[N+]=[N-]	O	189.2